**Computed deprotonation enthalpies (isolated molecules, 298.15 K, from a machine-learned potential, ±2 kJ/mol)**

NCc1ccc2ccc(C=O)nc2c1:

| ion formed | atom | deprotonation enthalpy (kJ/mol) |
| --- | --- | --- |
| [NH-]Cc1ccc2ccc(C=O)nc2c1 | N | 1584.4 |

NCc1ccc2ccc(CO)nc2c1:

| ion formed | atom | deprotonation enthalpy (kJ/mol) |
| --- | --- | --- |
| NCc1ccc2ccc(C[O-])nc2c1 | O | 1538.5 |
| [NH-]Cc1ccc2ccc(CO)nc2c1 | N | 1597.7 |

NCc1ccc2ccc(Cl)nc2c1:

| ion formed | atom | deprotonation enthalpy (kJ/mol) |
| --- | --- | --- |
| [NH-]Cc1ccc2ccc(Cl)nc2c1 | N | 1594.0 |

NCc1ccc2ccc(N)nc2c1:

| ion formed | atom | deprotonation enthalpy (kJ/mol) |
| --- | --- | --- |
| [NH-]c1ccc2ccc(CN)cc2n1 | N | 1479.3 |
| [NH-]Cc1ccc2ccc(N)nc2c1 | N | 1621.1 |